# Reaction thermochemistry, calculated (gas phase, 298.15 K, machine-learned potential, ±4 kJ/mol)

{"reaction": "C=CCNS(=O)(=O)c1cccc(S(C)(=O)=O)c1 + chlorine, ClCl = C=CCNS(=O)(=O)c1cccc(S(=O)(=O)CCl)c1 + hydrogen chloride, Cl", "type": "chlorination of a saturated carbon", "reaction_enthalpy_kj_per_mol": -94, "gibbs_energy_of_reaction_kj_per_mol": -91}
{"reaction": "C=CCNS(=O)(=O)c1cccc(S(C)(=O)=O)c1 + hydrogen chloride, Cl = CC(Cl)CNS(=O)(=O)c1cccc(S(C)(=O)=O)c1", "type": "addition of hydrogen chloride to the C=C bond", "reaction_enthalpy_kj_per_mol": -81, "gibbs_energy_of_reaction_kj_per_mol": -34}